Computed conformers (isolated molecules, atoms numbered as in the SMILES, hydrogens last, machine-learned potential, ±0.1 kcal/mol)

CC[C@H](Br)CCC(F)(F)F:

| conformer | shape | ΔE (kcal/mol) |
| --- | --- | --- |
| 1 | C1-C2-C3-Br4 -63°; C2-C3-C5-C6 -175°; C3-C5-C6-C7 176°; C5-C6-C7-F8 -180° | 0.00 |
| 2 | C1-C2-C3-Br4 68°; C2-C3-C5-C6 -171°; C3-C5-C6-C7 178°; C5-C6-C7-F8 -60° | 0.54 |
| 3 | C1-C2-C3-Br4 -67°; C2-C3-C5-C6 57°; C3-C5-C6-C7 177°; C5-C6-C7-F8 60° | 0.55 |
| 4 | C1-C2-C3-Br4 -178°; C2-C3-C5-C6 54°; C3-C5-C6-C7 178°; C5-C6-C7-F8 59° | 0.76 |
| 5 | C1-C2-C3-Br4 -172°; C2-C3-C5-C6 -179°; C3-C5-C6-C7 72°; C5-C6-C7-F8 55° | 1.17 |

C=C/C=C(/C=O)c1ccco1:

| conformer | shape | ΔE (kcal/mol) |
| --- | --- | --- |
| 1 | C1-C2-C3-C4 -179°; C3-C4-C5-O6 180°; C3-C4-C7-C8 -180° | 0.00 |
| 2 | C1-C2-C3-C4 -175°; C3-C4-C5-O6 4°; C3-C4-C7-C8 37° | 2.85 |
| 3 | C1-C2-C3-C4 -35°; C3-C4-C5-O6 -174°; C3-C4-C7-C8 157° | 5.56 |

C=C(C)[C@H](O)CC(N)=O:

| conformer | shape | ΔE (kcal/mol) |
| --- | --- | --- |
| 1 | C1-C2-C4-O5 -134°; C2-C4-O5-H16 -175°; C2-C4-C6-C7 -177°; C4-C6-C7-N8 153°; C6-C7-N8-H19 -1°; hydrogen bond O5-H···O9 1.94 Å | 0.00 |
| 2 | C1-C2-C4-O5 127°; C2-C4-O5-H16 177°; C2-C4-C6-C7 -177°; C4-C6-C7-N8 163°; C6-C7-N8-H19 2°; hydrogen bond O5-H···O9 1.95 Å | 0.61 |
| 3 | C1-C2-C4-O5 5°; C2-C4-O5-H16 -82°; C2-C4-C6-C7 63°; C4-C6-C7-N8 -130°; C6-C7-N8-H19 -2°; hydrogen bond O5-H···O9 1.93 Å | 0.68 |
| 4 | C1-C2-C4-O5 6°; C2-C4-O5-H16 52°; C2-C4-C6-C7 50°; C4-C6-C7-N8 65°; C6-C7-N8-H19 -170°; hydrogen bond N8-H···O5 2.17 Å | 0.72 |
| 5 | C1-C2-C4-O5 -115°; C2-C4-O5-H16 57°; C2-C4-C6-C7 -167°; C4-C6-C7-N8 -42°; C6-C7-N8-H19 -1°; hydrogen bond N8-H···O5 2.05 Å | 0.95 |